A distorted molecule, calculated positions (pm), relaxed positions (pm), forces (nN, ±0.014) and work on the way back, half of force times distance (zJ). Atoms in the order of the SMILES, hydrogens last

# F[C@H](c1ccccc1)c1ccc(Cl)cc1

Positions:
F1 68.2 247.1 -36.5
C2 -15.2 155.1 35.1
C3 84.5 56.3 102.9
C4 28.7 -40.2 186.7
C5 110.2 -128.5 256.0
C6 248.6 -121.3 242.0
C7 304.3 -25.2 158.7
C8 222.6 63.8 89.2
C9 -88.9 76.1 -76.8
C10 -226.0 60.6 -61.0
C11 -301.1 -9.2 -155.1
C12 -237.0 -62.1 -266.0
Cl13 -329.1 -147.8 -384.9
C14 -99.8 -47.2 -284.1
C15 -26.1 21.4 -188.8
H16 -74.0 200.3 96.0
H17 -78.9 -46.7 197.0
H18 66.1 -202.8 320.8
H19 312.2 -190.1 295.6
H20 411.6 -18.9 147.6
H21 265.9 139.1 25.0
H22 -275.5 103.6 25.1
H23 -407.6 -21.4 -143.5
H24 -52.4 -89.3 -371.4
H25 80.5 33.2 -201.4

Relaxed positions:
F1 68.2 247.1 -36.5
C2 -7.3 148.9 26.7
C3 84.5 56.3 102.9
C4 28.7 -40.2 186.7
C5 110.2 -128.5 256.0
C6 248.6 -121.3 242.0
C7 304.3 -25.2 158.7
C8 222.6 63.8 89.2
C9 -88.9 76.1 -76.8
C10 -226.0 60.6 -61.0
C11 -301.1 -9.2 -155.1
C12 -237.0 -62.1 -266.0
Cl13 -329.1 -147.8 -384.9
C14 -99.8 -47.2 -284.1
C15 -26.1 21.4 -188.8
H16 -74.0 200.3 96.0
H17 -78.9 -46.7 197.0
H18 66.1 -202.8 320.8
H19 312.2 -190.1 295.6
H20 411.6 -18.9 147.6
H21 265.9 139.1 25.0
H22 -275.5 103.6 25.1
H23 -407.6 -21.4 -143.5
H24 -52.4 -89.3 -371.4
H25 80.5 33.2 -201.4

Forces:
F1 -1.454 0.049 1.397
C2 9.973 -7.621 -10.243
C3 -1.786 1.233 0.701
C4 0.160 -0.135 0.052
C5 0.065 -0.110 -0.020
C6 -0.090 -0.005 0.020
C7 -0.077 -0.061 -0.097
C8 -0.168 0.261 -0.254
C9 -0.708 1.325 1.997
C10 -0.186 -0.200 -0.268
C11 -0.049 -0.030 -0.014
C12 -0.002 0.003 0.002
Cl13 -0.011 -0.012 -0.004
C14 -0.086 0.023 0.121
C15 0.385 0.289 0.418
H16 -5.942 4.960 6.146
H17 -0.014 0.011 0.032
H18 0.003 -0.022 0.011
H19 0.008 0.000 0.026
H20 -0.007 0.010 -0.015
H21 0.001 0.034 0.052
H22 -0.020 -0.015 -0.050
H23 -0.053 -0.016 -0.006
H24 0.019 0.015 0.018
H25 0.039 0.012 -0.016

Work:
F1 0
C2 106
C3 0
C4 0
C5 0
C6 0
C7 0
C8 0
C9 0
C10 0
C11 0
C12 0
Cl13 0
C14 0
C15 0
H16 0
H17 0
H18 0
H19 0
H20 0
H21 0
H22 0
H23 0
H24 0
H25 0

Sum of the work: 106 zJ. Energy above the relaxed shape: 98 zJ